Computed reaction energies (gas phase, 298.15 K, ±0.03 eV):

{"reaction": "O=CCOC(=O)C1CC=CCC1 = C=CC(=O)OCC=O + C=CC=C (1,3-butadiene)", "type": "reverse of the Diels-Alder reaction with 1,3-butadiene", "heat_of_reaction_ev": 1.726, "gibbs_energy_of_reaction_ev": 1.074}
{"reaction": "C=CC(=O)OCC=NC + O (water) = C=CC(=O)OCC=O + CN (methylamine)", "type": "reverse of the imine formation with methylamine", "heat_of_reaction_ev": 0.225, "gibbs_energy_of_reaction_ev": 0.171}
{"reaction": "CCC(=O)OCC=O = C=CC(=O)OCC=O + [H][H] (hydrogen)", "type": "reverse of the hydrogenation of the C=C bond", "heat_of_reaction_ev": 1.345, "gibbs_energy_of_reaction_ev": 0.975}
{"reaction": "C=CC(=O)OCC(O)OC = C=CC(=O)OCC=O + CO (methanol)", "type": "reverse of the addition of methanol to the carbonyl group", "heat_of_reaction_ev": 0.642, "gibbs_energy_of_reaction_ev": 0.066}
{"reaction": "NCC1(C(=O)O)CC(Cl)C1 + Cl (hydrogen chloride) = NCC1(C(=O)O)CCC1 + ClCl (chlorine)", "type": "reverse of the chlorination of a saturated carbon", "heat_of_reaction_ev": 1.343, "gibbs_energy_of_reaction_ev": 1.325}
{"reaction": "CNC(=O)C1(CN)CCC1 + O (water) = NCC1(C(=O)O)CCC1 + CN (methylamine)", "type": "reverse of the condensation of the acid with methylamine", "heat_of_reaction_ev": 0.313, "gibbs_energy_of_reaction_ev": 0.290}
{"reaction": "NC(Cl)C1(C(=O)O)CCC1 + Cl (hydrogen chloride) = NCC1(C(=O)O)CCC1 + ClCl (chlorine)", "type": "reverse of the chlorination of a saturated carbon", "heat_of_reaction_ev": 1.478, "gibbs_energy_of_reaction_ev": 1.460}
{"reaction": "CC1(CN)CCC1 + O=CO (formic acid) = NCC1(C(=O)O)CCC1 + C (methane)", "type": "reverse of the exchange of groups with methane", "heat_of_reaction_ev": -0.470, "gibbs_energy_of_reaction_ev": -0.358}